Computed geometry (gas phase, Å, at the energy minimum)

25
C10H10F3NO
H 1.351 -0.048 -1.461
C 1.490 0.268 -0.428
C 3.540 -1.058 0.639
H 1.172 0.058 2.294
C 0.182 0.062 0.375
C -0.231 -1.411 0.484
F -3.931 1.604 -1.507
C -0.529 -2.151 -0.795
C 0.373 0.606 1.798
H 0.567 -1.954 0.993
C -2.684 1.619 -1.086
F 0.594 -2.280 -1.560
H -0.543 0.493 2.375
F -0.926 -3.413 -0.475
C -1.818 2.650 -1.079
C 2.618 -0.457 0.148
H -1.304 -1.700 -1.408
N -2.110 0.485 -0.581
O -0.650 2.158 -0.551
H 1.719 1.334 -0.440
H 0.641 1.661 1.770
H -1.130 -1.475 1.096
H 4.360 -1.588 1.056
H -1.848 3.678 -1.378
C -0.905 0.858 -0.279
SMILES: C#CC[C@](C)(CC(F)F)c1nc(F)co1

48
C15H24N4O3S2
C -3.582 -4.250 3.183
C 0.002 -1.248 -2.005
H -1.792 -0.581 2.460
C -1.203 -1.475 2.247
C -1.743 -2.145 0.990
C 4.471 3.737 -1.659
H -2.247 -0.299 0.013
H 0.792 3.082 0.230
O 2.361 1.280 1.217
S 1.842 -0.114 0.483
H -0.202 -2.309 -2.135
C 1.058 2.757 -0.777
H 2.783 1.833 -1.675
H 4.614 2.970 -2.426
O 0.420 -4.968 0.700
H -0.579 -0.692 -2.751
H 0.681 1.143 -2.115
H -3.801 -1.629 1.341
H -0.159 -1.197 2.120
C -2.033 2.875 -0.255
H 1.063 -1.090 -2.187
C -1.676 -1.201 -0.227
H -3.593 -2.990 0.245
C -3.225 -2.541 1.170
S -1.446 1.961 -1.694
H 4.158 1.607 0.257
H 4.741 4.706 -2.068
C -3.442 -3.472 2.274
C 0.210 0.387 -0.165
H 3.378 3.000 1.042
H -3.064 3.143 -0.472
N -1.209 -4.165 -0.429
N -0.321 -0.873 -0.636
H -1.458 3.784 -0.102
N 0.034 -3.852 1.373
C 0.250 1.524 -1.187
C 2.568 2.565 -0.886
H -3.717 -4.938 3.980
H -0.369 0.707 0.703
N -0.390 -5.115 -0.416
C -0.952 -3.374 0.679
H 0.804 3.562 -1.466
O 3.114 3.817 -1.275
H -1.276 -2.145 3.102
H -2.014 2.268 0.649
H -2.184 -1.678 -1.067
C 3.207 2.114 0.430
H 5.127 3.517 -0.814
SMILES: C#CC[C@](C)(CN(C)[C@H]1SOC[C@H](OC)C[C@@H]1SC)c1nnon1

48
C15H24N4O3S2
H -0.276 0.308 -4.702
N -0.492 -2.873 -1.094
C 2.117 -4.176 3.302
H -1.154 -0.005 -2.172
C 2.730 -1.393 0.963
H -1.771 2.172 1.381
H 1.466 -0.024 -4.803
C -0.568 1.067 3.065
S -2.721 -0.071 -0.002
H -1.629 1.179 3.282
H 3.421 -0.802 1.565
H -0.432 3.789 -1.812
H 2.470 -5.167 3.444
N -0.395 0.687 1.666
H 0.509 -0.743 -3.497
C 0.986 0.305 1.379
H -2.178 2.073 -0.874
H 3.032 -2.436 1.020
N 0.447 -2.132 -0.713
H 0.243 0.261 -1.188
C -0.624 0.761 -1.607
C -3.843 0.028 -1.408
O 0.964 1.288 -3.359
S 0.110 3.221 0.604
H 0.177 -1.651 3.288
H -0.172 0.298 3.719
C 0.638 0.143 -4.121
H -3.323 -0.163 -2.347
C -0.117 1.805 -2.603
H 1.130 3.529 -2.626
C 1.706 -3.054 3.146
N -0.649 -2.698 1.119
H 1.246 0.623 0.372
C 0.354 -2.011 0.662
H -0.933 2.074 -3.292
C 1.306 -1.206 1.493
C 1.213 -1.692 2.953
C -1.562 1.251 -0.498
H -4.592 -0.747 -1.267
C 0.386 3.085 -1.967
H 1.798 -1.010 3.575
H 1.681 0.834 2.044
H -4.337 0.997 -1.450
C -0.938 1.744 0.819
H -0.051 2.009 3.297
O 1.035 2.845 -0.710
H 2.802 -1.062 -0.072
O -1.211 -3.263 0.025
SMILES: C#CC[C@](C)(CN(C)[C@H]1SOC[C@@H](OC)C[C@H]1SC)c1nnon1